A relaxed molecule, calculated positions (Å). Atoms in the order of the SMILES, hydrogens last

C=C([SiH3])CO/C=C\C#N:

Bonds of each atom but hydrogen, with their lengths:
C1: C2 1.35, H10 1.08, H11 1.09
C2: C1 1.35, Si3 1.86, C4 1.50
Si3: C2 1.86, H12 1.46, H13 1.47, H14 1.48
C4: C2 1.50, O5 1.45, H15 1.09, H16 1.08
O5: C4 1.45, C6 1.33
C6: O5 1.33, C7 1.35, H17 1.07
C7: C6 1.35, C8 1.42, H18 1.08
C8: C7 1.42, N9 1.16
N9: C8 1.16

Positions:
C1 -0.11 -1.19 -1.64
C2 -0.20 0.03 -1.08
Si3 0.94 1.41 -1.60
C4 -1.27 0.31 -0.06
O5 -0.76 1.15 1.00
C6 0.08 0.65 1.90
C7 0.42 -0.62 2.20
C8 -0.08 -1.83 1.65
N9 -0.48 -2.84 1.25
H10 0.61 -1.40 -2.42
H11 -0.75 -2.01 -1.32
H12 1.73 0.94 -2.74
H13 1.84 1.79 -0.50
H14 0.15 2.60 -1.98
H15 -1.70 -0.60 0.35
H16 -2.06 0.91 -0.49
H17 0.52 1.44 2.48
H18 1.14 -0.74 3.00